Bond strengths (computed, isolated molecules, 298.15 K, some bonds left out, ±0.5 kcal/mol):

CC(=O)NCC(=O)C(O)S(C)(=O)=O:

bond: radicals formed, bond dissociation enthalpy (kcal/mol)
- C-C: methyl radical ([CH3]) + CS(=O)(=O)C(O)C(=O)CN[C]=O, 90.1
- C-N: acetyl radical (C[C]=O) + CS(=O)(=O)C(O)C(=O)C[NH], 98.8
- C-N: CC([NH])=O + [CH2]C(=O)C(O)S(C)(=O)=O, 90.6
- C-C: [CH2]NC(C)=O + CS(=O)(=O)C(O)[C]=O, 85.3
- C-C: CC(=O)NC[C]=O + CS(=O)(=O)[CH]O, 80.9
- C-O: CC(=O)NCC(=O)[CH]S(C)(=O)=O + hydroxyl radical ([OH]), 96.4
- C-S: CC(=O)NCC(=O)[CH]O + C[S](=O)=O, 52.6
- C-S: CC(=O)NCC(=O)C(O)[S](=O)=O + methyl radical ([CH3]), 71.2
- C-H: [CH2]C(=O)NCC(=O)C(O)S(C)(=O)=O + hydrogen atom ([H]), 98.3
- N-H: CC(=O)[N]CC(=O)C(O)S(C)(=O)=O + hydrogen atom ([H]), 110.9
- C-H: CC(=O)N[CH]C(=O)C(O)S(C)(=O)=O + hydrogen atom ([H]), 80.7
- C-H: CC(=O)NCC(=O)[C](O)S(C)(=O)=O + hydrogen atom ([H]), 87.0
- O-H: CC(=O)NCC(=O)C([O])S(C)(=O)=O + hydrogen atom ([H]), 110.3
- C-H: [CH2]S(=O)(=O)C(O)C(=O)CNC(C)=O + hydrogen atom ([H]), 105.8

CC(=O)OC(O)C(C)=O:

- C-C: methyl radical ([CH3]) + CC(=O)C(O)O[C]=O, 94.0
- C-O: CC([O])=O + CC(=O)[CH]O, 73.1
- C-O: CC(=O)[CH]OC(C)=O + hydroxyl radical ([OH]), 90.6
- C-C: CC(=O)O[CH]O + acetyl radical (C[C]=O), 80.0
- C-C: CC(=O)OC(O)[C]=O + methyl radical ([CH3]), 87.2
- C-H: [CH2]C(=O)OC(O)C(C)=O + hydrogen atom ([H]), 98.6
- C-H: CC(=O)O[C](O)C(C)=O + hydrogen atom ([H]), 84.6
- O-H: CC(=O)OC([O])C(C)=O + hydrogen atom ([H]), 104.1
- C-H: [CH2]C(=O)C(O)OC(C)=O + hydrogen atom ([H]), 96.1

CC(=O)OCC(=O)C(O)C(N)=O:

- C-C: methyl radical ([CH3]) + NC(=O)C(O)C(=O)CO[C]=O, 96.4
- C-O: acetyl radical (C[C]=O) + NC(=O)C(O)C(=O)C[O], 102.3
- C-O: CC([O])=O + [CH2]C(=O)C(O)C(N)=O, 80.8
- C-C: [CH2]OC(C)=O + NC(=O)C(O)[C]=O, 86.3
- C-C: CC(=O)OC[C]=O + NC(=O)[CH]O, 73.3
- C-O: CC(=O)OCC(=O)[CH]C(N)=O + hydroxyl radical ([OH]), 90.8
- C-C: CC(=O)OCC(=O)[CH]O + N[C]=O, 72.8
- C-N: CC(=O)OCC(=O)C(O)[C]=O + amino radical ([NH2]), 105.0
- C-H: [CH2]C(=O)OCC(=O)C(O)C(N)=O + hydrogen atom ([H]), 98.8
- C-H: CC(=O)O[CH]C(=O)C(O)C(N)=O + hydrogen atom ([H]), 89.8
- C-H: CC(=O)OCC(=O)[C](O)C(N)=O + hydrogen atom ([H]), 77.1
- O-H: CC(=O)OCC(=O)C([O])C(N)=O + hydrogen atom ([H]), 111.1
- N-H: CC(=O)OCC(=O)C(O)C([NH])=O + hydrogen atom ([H]), 116.1

CC(=O)OCC(=O)C(O)CO:

- C-C: methyl radical ([CH3]) + O=[C]OCC(=O)C(O)CO, 97.9
- C-O: acetyl radical (C[C]=O) + [O]CC(=O)C(O)CO, 103.1
- C-O: CC([O])=O + [CH2]C(=O)C(O)CO, 82.6
- C-C: [CH2]OC(C)=O + O=[C]C(O)CO, 86.3
- C-C: CC(=O)OC[C]=O + O[CH]CO, 83.6
- C-O: CC(=O)OCC(=O)[CH]CO + hydroxyl radical ([OH]), 92.0
- C-C: CC(=O)OCC(=O)[CH]O + [CH2]O, 73.1
- C-O: [CH2]C(O)C(=O)COC(C)=O + hydroxyl radical ([OH]), 98.0
- C-H: [CH2]C(=O)OCC(=O)C(O)CO + hydrogen atom ([H]), 100.4
- C-H: CC(=O)O[CH]C(=O)C(O)CO + hydrogen atom ([H]), 91.9
- C-H: CC(=O)OCC(=O)[C](O)CO + hydrogen atom ([H]), 84.5
- O-H: CC(=O)OCC(=O)C([O])CO + hydrogen atom ([H]), 106.9
- C-H: CC(=O)OCC(=O)C(O)[CH]O + hydrogen atom ([H]), 97.1
- O-H: CC(=O)OCC(=O)C(O)C[O] + hydrogen atom ([H]), 108.1